Computed reaction energies (gas phase, 298.15 K, ±0.7 kcal/mol)

reaction,type,heat of reaction (kcal/mol),Gibbs energy of reaction (kcal/mol)
CS(=O)(=O)c1ccnc(Cl)n1 + ClCl = CS(=O)(=O)c1cc(Cl)nc(Cl)n1 + Cl,chlorination of the aromatic ring,-28.6,-28.1